Calculated conformers (gas phase, atoms numbered as in the SMILES, hydrogens last, ±0.1 kcal/mol)

S[C@H]1CCc2ccc3ncccc3c2C1

conformer: shape, energy above the lowest (kcal/mol)
1: H16-S1-C2-C3 -60°, 0.00
2: H16-S1-C2-C3 -75°, 0.18
3: H16-S1-C2-C3 62°, 0.22
4: H16-S1-C2-C3 61°, 1.04
5: H16-S1-C2-C3 175°, 1.24

O=C(CCc1ccccc1)OC(=O)C[N+](=O)[O-]

1: O1-C2-C3-C4 -125°; C2-C3-C4-C5 49°; C3-C4-C5-C6 65°; O1-C2-O11-C12 19°; C2-O11-C12-O13 -157°, 0.00
2: O1-C2-C3-C4 -125°; C2-C3-C4-C5 46°; C3-C4-C5-C6 -117°; O1-C2-O11-C12 20°; C2-O11-C12-O13 -155°, 0.04
3: O1-C2-C3-C4 23°; C2-C3-C4-C5 69°; C3-C4-C5-C6 -100°; O1-C2-O11-C12 -18°; C2-O11-C12-O13 160°, 0.81
4: O1-C2-C3-C4 -95°; C2-C3-C4-C5 -60°; C3-C4-C5-C6 107°; O1-C2-O11-C12 37°; C2-O11-C12-O13 5°, 1.09
5: O1-C2-C3-C4 -32°; C2-C3-C4-C5 -68°; C3-C4-C5-C6 -78°; O1-C2-O11-C12 -143°; C2-O11-C12-O13 10°, 2.03

CC/C=C/[C@H](C=O)C(N)=O

1: C1-C2-C3-C4 -118°; C3-C4-C5-C6 24°; C4-C5-C6-O7 -106°; C4-C5-C8-N9 99°; C5-C8-N9-H20 178°; hydrogen bond N9-H···O7 1.99 Å, 0.00
2: C1-C2-C3-C4 -115°; C3-C4-C5-C6 -134°; C4-C5-C6-O7 7°; C4-C5-C8-N9 -5°; C5-C8-N9-H20 -176°, 0.04
3: C1-C2-C3-C4 1°; C3-C4-C5-C6 -135°; C4-C5-C6-O7 6°; C4-C5-C8-N9 -4°; C5-C8-N9-H20 -176°, 0.07
4: C1-C2-C3-C4 0°; C3-C4-C5-C6 23°; C4-C5-C6-O7 -108°; C4-C5-C8-N9 102°; C5-C8-N9-H20 14°; hydrogen bond N9-H···O7 1.98 Å, 0.11
5: C1-C2-C3-C4 115°; C3-C4-C5-C6 -101°; C4-C5-C6-O7 -127°; C4-C5-C8-N9 141°; C5-C8-N9-H20 -177°; hydrogen bond N9-H···O7 1.95 Å, 0.75

CC(=O)c1cccc(N(CCO)[C@H]2CCC[C@H]2B(O)O)c1C

1: C1-C2-C4-C5 -22°; C7-C8-N9-C10 -99°; C8-N9-C10-C11 62°; N9-C10-C11-O12 65°; C10-C11-O12-H33 65°, 0.00
2: C1-C2-C4-C5 -138°; C7-C8-N9-C10 -60°; C8-N9-C10-C11 -66°; N9-C10-C11-O12 -179°; C10-C11-O12-H33 64°, 3.65
3: C1-C2-C4-C5 -27°; C7-C8-N9-C10 -96°; C8-N9-C10-C11 -161°; N9-C10-C11-O12 57°; C10-C11-O12-H33 -178°, 5.07
4: C1-C2-C4-C5 -29°; C7-C8-N9-C10 -107°; C8-N9-C10-C11 81°; N9-C10-C11-O12 -174°; C10-C11-O12-H33 -180°, 6.46
5: C1-C2-C4-C5 -25°; C7-C8-N9-C10 -113°; C8-N9-C10-C11 -142°; N9-C10-C11-O12 -180°; C10-C11-O12-H33 -180°, 7.17

CC(=O)c1cccc(N(CCO)[C@H]2CCC[C@@H]2B(O)O)c1C

1: C1-C2-C4-C5 -20°; C7-C8-N9-C10 -63°; C8-N9-C10-C11 -95°; N9-C10-C11-O12 -64°; C10-C11-O12-H33 172°; hydrogen bond O20-H···O12 1.93 Å, 0.00
2: C1-C2-C4-C5 25°; C7-C8-N9-C10 96°; C8-N9-C10-C11 -63°; N9-C10-C11-O12 -63°; C10-C11-O12-H33 -177°, 2.60
3: C1-C2-C4-C5 24°; C7-C8-N9-C10 -25°; C8-N9-C10-C11 -68°; N9-C10-C11-O12 176°; C10-C11-O12-H33 68°, 4.06
4: C1-C2-C4-C5 -16°; C7-C8-N9-C10 -52°; C8-N9-C10-C11 -65°; N9-C10-C11-O12 180°; C10-C11-O12-H33 -178°, 6.68
5: C1-C2-C4-C5 -21°; C7-C8-N9-C10 -102°; C8-N9-C10-C11 67°; N9-C10-C11-O12 -80°; C10-C11-O12-H33 177°, 8.08

COC(=O)c1nnc(OC)o1

1: C1-O2-C3-O4 0°; O2-C3-C5-N6 1°; N7-C8-O9-C10 0°, 0.00
2: C1-O2-C3-O4 0°; O2-C3-C5-N6 180°; N7-C8-O9-C10 -1°, 0.81
3: C1-O2-C3-O4 0°; O2-C3-C5-N6 0°; N7-C8-O9-C10 -180°, 3.18
4: C1-O2-C3-O4 0°; O2-C3-C5-N6 -179°; N7-C8-O9-C10 179°, 4.44
5: C1-O2-C3-O4 179°; O2-C3-C5-N6 -1°; N7-C8-O9-C10 0°, 6.38